**Bonds broken and formed, computed (isolated molecules, 298.15 K, bond dissociation enthalpies in kJ/mol, ±2 kJ/mol)**

NN1CCC(O)CC1=O + ClCl (chlorine) -> Cl (hydrogen chloride) + NN1C(=O)CC(O)CC1Cl: ΔH -135 kJ/mol
  broken: H-C in NN1CCC(O)CC1=O 383, Cl-Cl in ClCl (chlorine) 242
  formed: H-Cl in Cl (hydrogen chloride) 431, C-Cl in NN1C(=O)CC(O)CC1Cl 329

C=CN(C)CC(C)(C)C + ClCl (chlorine) -> Cl (hydrogen chloride) + C=CN(C)C(Cl)C(C)(C)C: ΔH -132 kJ/mol
  broken: H-C in C=CN(C)CC(C)(C)C 400, Cl-Cl in ClCl (chlorine) 242
  formed: H-Cl in Cl (hydrogen chloride) 431, C-Cl in C=CN(C)C(Cl)C(C)(C)C 343

CCN=CCOC + S (hydrogen sulfide) -> CCN=CCS + CO (methanol): ΔH -21 kJ/mol
  broken: C-O in CCN=CCOC 305, S-H in S (hydrogen sulfide) 380
  formed: C-S in CCN=CCS 268, O-H in CO (methanol) 438